Heats of reaction (computed, isolated molecules, 298.15 K, ±0.03 eV)

reaction: reaction enthalpy (eV) | Gibbs energy of reaction (eV)
COC(Cl)N=CCC#N + Cl = COCN=CCC#N + ClCl: 1.376 | 1.351
C=NCOC + CCC(C)(C)C = COCN=CCC(C)(C)C + C: -0.374 | -0.300
COCNCCC(F)(F)F = COCN=CCC(F)(F)F + [H][H]: 1.012 | 0.630
NC(=O)CC=NCOCCl + Cl = COCN=CCC(N)=O + ClCl: 1.331 | 1.324
C=NCOC + CCC1CC1 = COCN=CCC1CC1 + C: -0.315 | -0.249
COCN=CC(Cl)CN + Cl = COCN=CCCN + ClCl: 1.261 | 1.275